Computed geometry (gas phase, Å, at the energy minimum):

20
C4H8B2O6
C -1.050 0.393 0.901
H 2.230 -0.663 0.833
H 0.006 -1.391 -1.026
B 1.234 0.100 -2.044
B -2.157 0.580 2.051
H -0.396 1.006 -1.622
C 0.349 0.149 1.237
O 0.354 1.101 -2.232
O -1.775 0.593 3.348
H -2.512 0.720 3.951
O 1.926 -2.130 -1.115
H 2.519 -1.907 -1.837
O 2.352 -0.015 -2.816
H -3.497 0.707 0.707
H 2.408 0.670 -3.485
C 1.038 -1.031 -0.935
H 0.644 0.415 2.243
O -1.465 0.456 -0.266
C 1.236 -0.480 0.441
O -3.442 0.729 1.669
SMILES: O=C(/C=C\[C@H](O)B(O)O)B(O)O

23
C7H11BO4
O 0.627 0.742 -0.659
B -2.590 0.456 -1.229
H 0.245 -2.189 0.749
C 3.388 -0.126 -0.552
H 3.905 0.663 1.449
C -0.109 -1.207 0.465
O -3.910 0.397 -1.524
O -1.688 0.595 -2.218
C -2.130 0.358 0.310
H 3.034 0.260 -1.496
C 3.186 0.721 0.648
H 2.700 1.673 0.503
H 2.471 -1.350 1.076
H -3.082 0.499 2.029
H -0.796 0.677 -1.851
H -2.073 -1.719 0.933
C -1.418 -0.927 0.584
H -1.469 1.206 0.515
C 2.303 -0.492 0.443
O -3.323 0.436 1.104
H -4.425 0.343 -0.714
C 0.908 -0.238 0.025
H 4.247 -0.777 -0.591
SMILES: O=C(/C=C\[C@H](O)B(O)O)C1CC1